# Geometry and vibrations of C=CC[C@@H]1CC[C@@H]1c1cccs1, C11H14S, computed (gas phase, Å, at the energy minimum)

Vibrational wavenumbers, cm⁻¹: 30, 56, 78, 91, 128, 190, 207, 271, 325, 374, 418, 433, 497, 566, 630, 637, 657, 706, 741, 758, 834, 841, 867, 888, 892, 913, 920, 933, 961, 967, 988, 1018, 1030, 1058, 1090, 1093, 1104, 1153, 1174, 1216, 1238, 1246, 1266, 1267, 1272, 1293, 1315, 1332, 1373, 1387, 1392, 1458, 1484, 1486, 1488, 1507, 1581, 1693, 3023, 3050, 3059, 3067, 3075, 3076, 3119, 3135, 3136, 3144, 3210, 3224, 3232, 3254
Zero-point energy: 138.1 kcal/mol
Entropy at 298.15 K (vibrations below 60 cm^-1 counted as 60): 451.1 J/(mol K)
Rotational constants (GHz): 1.407, 0.499, 0.452

26
C11H14S
C -0.6752 -1.5319 -0.6395
H 1.5114 -3.7840 -1.8083
H 0.1829 3.3479 -0.7559
H 2.4904 2.4803 1.0581
C 1.8328 3.1390 0.5052
H -2.3487 -0.6901 0.3614
C 0.4680 1.2071 -0.3218
C 0.4006 -2.3675 -0.5155
H -0.1531 -3.1476 -3.7383
C -1.2616 -0.5934 0.3549
C -0.9036 0.9392 1.8251
H -1.3030 -1.1816 2.5326
H 0.9577 -2.4769 0.4027
C -0.7412 -0.5975 1.8079
C -0.9035 0.9267 0.2795
H -1.6533 1.5513 -0.2076
H 0.3072 -0.8859 1.8579
H -1.8696 1.2365 2.2297
C 0.8222 2.6560 -0.2163
H -0.1205 1.5241 2.3039
C -0.1476 -2.7638 -2.7326
C 0.7026 -3.0762 -1.7130
S -1.3191 -1.6153 -2.2370
H 2.0333 4.1995 0.5574
H 1.2286 0.6046 0.1808
H 0.4622 0.8992 -1.3712